**Calculated conformers (gas phase, atoms numbered as in the SMILES, hydrogens last, machine-learned potential, ±0.1 kcal/mol)**

CNc1cc(C(=O)O)cc(C(=O)Cc2coc(N(C)C)n2)c1O

| conformer | shape | energy above the lowest (kcal/mol) |
| --- | --- | --- |
| 1 | C1-N2-C3-C4 17°; C4-C5-C6-O7 -176°; C5-C6-O8-H29 -180°; C9-C10-C11-O12 -177°; C10-C11-C13-C14 -72°; hydrogen bond O23-H···O12 1.66 Å | 0.00 |
| 2 | C1-N2-C3-C4 17°; C4-C5-C6-O7 1°; C5-C6-O8-H29 179°; C9-C10-C11-O12 -180°; C10-C11-C13-C14 75°; hydrogen bond O23-H···O12 1.66 Å | 0.13 |
| 3 | C1-N2-C3-C4 17°; C4-C5-C6-O7 0°; C5-C6-O8-H29 -180°; C9-C10-C11-O12 -176°; C10-C11-C13-C14 68°; hydrogen bond O23-H···O12 1.67 Å | 0.82 |
| 4 | C1-N2-C3-C4 -16°; C4-C5-C6-O7 0°; C5-C6-O8-H29 -180°; C9-C10-C11-O12 -179°; C10-C11-C13-C14 175°; hydrogen bond O23-H···O12 1.67 Å | 1.27 |
| 5 | C1-N2-C3-C4 16°; C4-C5-C6-O7 1°; C5-C6-O8-H29 -180°; C9-C10-C11-O12 178°; C10-C11-C13-C14 -82°; hydrogen bond O23-H···O12 1.66 Å | 1.92 |

O/N=C/c1ncnc(B(O)OCNc2ccccc2)n1

| conformer | shape | energy above the lowest (kcal/mol) |
| --- | --- | --- |
| 1 | H21-O1-N2-C3 180°; N2-C3-C4-N5 179°; N7-C8-B9-O10 1°; C8-B9-O10-H24 -1°; C8-B9-O11-C12 -179°; hydrogen bond O10-H···N7 2.22 Å | 0.00 |
| 2 | H21-O1-N2-C3 -180°; N2-C3-C4-N5 1°; N7-C8-B9-O10 -2°; C8-B9-O10-H24 1°; C8-B9-O11-C12 -176°; hydrogen bond O10-H···N7 2.23 Å | 0.20 |
| 3 | H21-O1-N2-C3 180°; N2-C3-C4-N5 0°; N7-C8-B9-O10 170°; C8-B9-O10-H24 2°; C8-B9-O11-C12 -3°; hydrogen bond O10-H···N20 2.19 Å; hydrogen bond N13-H···N7 2.28 Å | 1.04 |
| 4 | H21-O1-N2-C3 178°; N2-C3-C4-N5 174°; N7-C8-B9-O10 -16°; C8-B9-O10-H24 4°; C8-B9-O11-C12 -18°; hydrogen bond O10-H···N7 2.23 Å | 3.05 |
| 5 | H21-O1-N2-C3 -179°; N2-C3-C4-N5 -180°; N7-C8-B9-O10 -49°; C8-B9-O10-H24 -178°; C8-B9-O11-C12 -2° | 3.22 |

O/N=C\c1ncnc(B(O)OCNc2ccccc2)n1

| conformer | shape | energy above the lowest (kcal/mol) |
| --- | --- | --- |
| 1 | H21-O1-N2-C3 0°; N2-C3-C4-N5 177°; N7-C8-B9-O10 169°; C8-B9-O10-H24 1°; C8-B9-O11-C12 179°; hydrogen bond O1-H···N20 1.77 Å | 0.00 |
| 2 | H21-O1-N2-C3 -179°; N2-C3-C4-N5 -3°; N7-C8-B9-O10 1°; C8-B9-O10-H24 -1°; C8-B9-O11-C12 -179°; hydrogen bond O10-H···N7 2.22 Å | 1.99 |
| 3 | H21-O1-N2-C3 -178°; N2-C3-C4-N5 161°; N7-C8-B9-O10 19°; C8-B9-O10-H24 -5°; C8-B9-O11-C12 21°; hydrogen bond O10-H···N7 2.27 Å | 2.18 |
| 4 | H21-O1-N2-C3 0°; N2-C3-C4-N5 180°; N7-C8-B9-O10 -176°; C8-B9-O10-H24 -172°; C8-B9-O11-C12 -172°; hydrogen bond O1-H···N20 1.75 Å | 2.58 |
| 5 | H21-O1-N2-C3 1°; N2-C3-C4-N5 -1°; N7-C8-B9-O10 -79°; C8-B9-O10-H24 169°; C8-B9-O11-C12 172°; hydrogen bond O1-H···N5 1.76 Å | 4.53 |

C/C(=C/C(C)C)C(C)(C)C

| conformer | shape | energy above the lowest (kcal/mol) |
| --- | --- | --- |
| 1 | C2-C3-C4-C5 -120°; C1-C2-C7-C8 0° | 0.00 |
| 2 | C2-C3-C4-C5 87°; C1-C2-C7-C8 -164° | 1.16 |
| 3 | C2-C3-C4-C5 -142°; C1-C2-C7-C8 -169° | 1.26 |
| 4 | C2-C3-C4-C5 -82°; C1-C2-C7-C8 -27° | 7.43 |

C/C(=C\C(C)C)C(C)(C)C

| conformer | shape | energy above the lowest (kcal/mol) |
| --- | --- | --- |
| 1 | C2-C3-C4-C5 139°; C1-C2-C7-C8 -51° | 0.00 |
| 2 | C2-C3-C4-C5 -56°; C1-C2-C7-C8 -69° | 3.37 |

CN[C@H]1CCS[C@H]2[C@H](OC(F)(F)F)CCCCC[C@H]2S1

| conformer | shape | energy above the lowest (kcal/mol) |
| --- | --- | --- |
| 1 | C1-N2-C3-C4 157°; C7-C8-O9-C10 135°; C8-O9-C10-F11 -62° | 0.00 |
| 2 | C1-N2-C3-C4 170°; C7-C8-O9-C10 140°; C8-O9-C10-F11 58° | 1.21 |
| 3 | C1-N2-C3-C4 -59°; C7-C8-O9-C10 132°; C8-O9-C10-F11 180° | 2.94 |
| 4 | C1-N2-C3-C4 168°; C7-C8-O9-C10 138°; C8-O9-C10-F11 177° | 3.44 |
| 5 | C1-N2-C3-C4 65°; C7-C8-O9-C10 135°; C8-O9-C10-F11 178° | 3.69 |